Geometry (calculated, isolated molecules, Å, at the energy minimum):

**C[Si](C)(C)c1nc(COc2cnoc2OC(F)(F)F)ncc1N, C12H15F3N4O3Si**

Rotational constants (GHz): 0.323, 0.216, 0.189

38
C[Si](C)(C)c1nc(COc2cnoc2OC(F)(F)F)ncc1N
F 3.2021 -2.5120 0.6034
H 1.5479 -0.6923 3.3353
C -2.4562 -0.1215 -2.8846
H 1.3683 3.7112 1.6094
C -1.2957 -2.0628 -0.0759
C 1.7669 1.5217 1.9053
N 2.8385 2.8675 0.4283
H -2.7298 0.6865 -3.5660
F 2.0022 -1.1088 -0.5083
H -3.3772 -0.6328 -2.6015
H 0.5936 1.7807 -1.1232
N -0.5143 -0.0670 0.9523
C 1.9175 2.8207 1.3547
H -0.8767 -3.8277 1.0948
Si -1.5617 0.6134 -1.4114
H -0.0109 -0.1768 3.9829
O 0.8954 1.2291 2.8867
H 0.6910 0.6152 -2.4423
O 3.3498 1.5745 0.3383
C 3.1063 -1.2584 0.2122
C 2.6909 0.8029 1.2198
H -2.1562 2.2615 0.3090
H -2.0237 -2.3152 -1.9605
H -1.7294 -3.7352 -1.1355
H -0.1243 2.1602 -2.6915
F 4.1409 -0.9733 -0.5617
N -0.1575 -2.1445 2.0313
H -3.6069 1.4608 -0.3005
C 0.0497 1.3604 -1.9697
C -2.6447 1.8849 -0.5896
H -1.8294 -0.8113 -3.4544
H -2.8330 2.7256 -1.2592
C 0.6316 -0.1475 3.1057
C -0.0629 -0.8143 1.9436
C -1.1268 -0.6736 -0.0906
N -1.9800 -2.7633 -1.0621
O 3.0879 -0.4903 1.3436
C -0.7829 -2.7481 1.0319

**C=C[C@H]1CCN[C@@H](OC(F)(F)F)C1, C8H12F3NO**

Rotational constants (GHz): 1.615, 0.397, 0.348

25
C=C[C@H]1CCN[C@@H](OC(F)(F)F)C1
C 0.2721 -0.9385 -0.8347
H -0.7028 2.1695 -1.9932
C -0.2727 -0.6855 0.5731
C 0.0372 -2.3571 -1.2482
H -0.7087 2.5784 0.3111
N -0.7807 1.6165 0.0047
C 0.9976 -3.2172 -1.5813
H 0.8756 1.7238 -1.3386
H -1.3377 -0.9231 0.6108
F 1.0416 1.2931 3.5003
C -0.1165 0.7664 0.9613
H 1.3527 -0.7568 -0.8282
C -0.1960 1.4722 -1.3286
H -1.4408 -0.1737 -1.8954
F -0.9114 1.9229 4.1506
H 0.0703 -0.0739 -2.8020
H 0.9481 1.0110 1.0827
F 0.0980 2.9715 2.5562
H 0.2429 -1.3096 1.3025
H 2.0399 -2.9263 -1.5634
C -0.1443 1.7605 3.0892
O -0.7595 0.9384 2.2385
H -1.0005 -2.6772 -1.2750
C -0.3736 0.0447 -1.8132
H 0.7693 -4.2301 -1.8792

**NNCO/C=C\Nc1nn[nH]n1, C4H9N7O**

Rotational constants (GHz): 2.387, 0.414, 0.383

21
NNCO/C=C\Nc1nn[nH]n1
H 4.0390 -1.0440 -3.0536
H 0.4843 0.6589 2.6498
N 2.7449 -0.5652 -1.5272
C -2.1038 0.4790 2.0226
C 1.4982 -1.0128 -1.4359
H -0.2265 -1.2162 -0.3968
N -2.2527 1.5575 1.1079
H -1.4337 2.1546 1.1340
O -1.0437 -0.4392 1.7019
H -2.9967 1.7973 -0.7108
N 3.1201 -1.1551 -2.6632
N -2.5075 1.0720 -0.2075
N 1.1486 -1.8276 -2.4626
C 0.1978 0.1341 1.7472
H -1.6404 0.8740 -0.6951
H -3.0023 -0.1275 2.0135
N 2.2065 -1.9017 -3.2318
H 2.0354 0.3627 0.7235
C 1.0263 -0.0149 0.7116
H -1.9211 0.8984 3.0145
N 0.6272 -0.6844 -0.4421

**CCc1cncc2nc(C(=O)N[C@H]3Cc4nscc4[C@H]3NC)[nH]c12, C16H18N6OS**

Rotational constants (GHz): 0.636, 0.081, 0.075

42
CCc1cncc2nc(C(=O)N[C@H]3Cc4nscc4[C@H]3NC)[nH]c12
C -0.5702 0.6072 -0.8957
C 3.6860 -2.4838 4.2471
C -3.9930 0.2830 -1.5439
C 2.9500 -1.7625 3.3493
H 1.0405 -3.6286 4.2890
C 0.3180 -3.4058 3.4957
H -2.9195 3.5237 -4.8473
H -0.0608 -0.8518 1.0752
C -2.1278 2.9692 -4.3433
O 1.7314 1.0524 -0.7125
H -0.6822 -3.4333 3.9211
H 2.0553 -2.8435 1.6716
N -1.6883 0.0358 -0.5305
C -1.2801 2.2261 -5.3758
H 0.3909 -1.3825 3.5521
C -2.7487 2.0435 -3.3400
H 1.5706 0.8809 2.9838
C 2.4418 0.4335 2.4995
C -2.0156 1.4050 -2.3376
H 0.0748 1.9491 -2.3676
N -0.6958 1.4390 -1.9707
H 3.7301 -3.5478 4.4154
H 2.8116 -0.7812 0.7727
H -1.5115 3.7083 -3.8248
N 0.7891 -0.3900 0.7793
H -1.8930 1.5210 -5.9348
C 1.8815 -1.9774 2.3100
C -4.0969 1.7197 -3.3404
N 4.1181 -0.0184 4.3808
N -4.7137 0.8735 -2.4858
H -4.7419 2.1764 -4.0819
C -2.6221 0.5249 -1.4293
H 3.0073 1.2272 2.0189
C 2.0044 -0.6630 1.4966
H -4.5017 -0.3913 -0.8675
C 3.2377 -0.3791 3.4760
C 0.7642 0.4448 -0.2680
H -0.4803 1.6592 -4.8987
H 0.3856 -4.1860 2.7388
S 4.6461 -1.3870 5.1419
H -0.8260 2.9215 -6.0798
N 0.5339 -2.1118 2.8612